## Calculated reaction thermochemistry (isolated molecules, 298.15 K, ±0.7 kcal/mol)

| reaction | type | reaction enthalpy (kcal/mol) | Gibbs energy of reaction (kcal/mol) | log10 K |
| --- | --- | --- | --- | --- |
| OCc1cccc(C(F)(F)F)n1 + methane, C = Cc1cccc(CO)n1 + fluoroform, FC(F)F | exchange of groups with methane | 1.8 | -0.5 | 0.4 |
| OCc1cccc(C2CC2)n1 + chlorine, ClCl = OCc1cc(Cl)cc(C2CC2)n1 + hydrogen chloride, Cl | chlorination of the aromatic ring | -29.4 | -28.9 | 21.2 |
| OCc1cccc(C2CC2)n1 + chlorine, ClCl = OCc1cccc(C2CC2Cl)n1 + hydrogen chloride, Cl | chlorination of a saturated carbon | -28.0 | -27.6 | 20.2 |
| OCc1cccc(Cc2ccccc2)n1 + chlorine, ClCl = OCc1cccc(Cc2ccc(Cl)cc2)n1 + hydrogen chloride, Cl | chlorination of the aromatic ring | -29.4 | -28.7 | 21.0 |
| OCc1cccc(Cc2ccccc2)n1 + methane, C = Cc1cccc(CO)n1 + toluene, Cc1ccccc1 | exchange of groups with methane | 2.3 | -1.4 | 1.0 |
| Oc1cccc(-c2ccccc2)n1 + chlorine, ClCl = Oc1cccc(-c2ccc(Cl)cc2)n1 + hydrogen chloride, Cl | chlorination of the aromatic ring | -29.5 | -29.0 | 21.3 |
| Oc1cccc(-c2ccccc2)n1 + nitric acid, O[N+](=O)[O-] = O=[N+]([O-])c1ccccc1-c1cccc(O)n1 + water, O | nitration of the aromatic ring with nitric acid | -26.0 | -24.4 | 17.9 |
| Oc1cccc(Br)n1 + nitric acid, O[N+](=O)[O-] = O=[N+]([O-])c1ccc(Br)nc1O + water, O | nitration of the aromatic ring with nitric acid | -26.8 | -25.0 | 18.3 |
| Oc1cccc(Br)n1 + chlorine, ClCl = Oc1cc(Cl)cc(Br)n1 + hydrogen chloride, Cl | chlorination of the aromatic ring | -28.4 | -27.9 | 20.5 |
| Oc1cccc(C(F)(F)F)n1 + chlorine, ClCl = Oc1cc(Cl)cc(C(F)(F)F)n1 + hydrogen chloride, Cl | chlorination of the aromatic ring | -28.2 | -27.6 | 20.3 |
| Oc1cccc(Cc2ccccc2)n1 + nitric acid, O[N+](=O)[O-] = O=[N+]([O-])c1cc(O)nc(Cc2ccccc2)c1 + water, O | nitration of the aromatic ring with nitric acid | -28.1 | -26.5 | 19.4 |
| Oc1cccc(Cc2ccccc2)n1 + chlorine, ClCl = Oc1ccc(Cl)c(Cc2ccccc2)n1 + hydrogen chloride, Cl | chlorination of the aromatic ring | -28.4 | -27.6 | 20.2 |
| Oc1cccc(O)n1 + nitric acid, O[N+](=O)[O-] = O=[N+]([O-])c1ccc(O)nc1O + water, O | nitration of the aromatic ring with nitric acid | -30.3 | -28.8 | 21.1 |
| Oc1cccc(O)n1 + chlorine, ClCl = Oc1ccc(Cl)c(O)n1 + hydrogen chloride, Cl | chlorination of the aromatic ring | -26.1 | -26.0 | 19.1 |
| Oc1cccc(S)n1 + chlorine, ClCl = Oc1nc(S)ccc1Cl + hydrogen chloride, Cl | chlorination of the aromatic ring | -26.3 | -25.8 | 18.9 |
| Oc1cccc(S)n1 + chlorine, ClCl = Oc1cc(Cl)cc(S)n1 + hydrogen chloride, Cl | chlorination of the aromatic ring | -28.9 | -28.4 | 20.8 |
| Sc1cccc(Cl)n1 + chlorine, ClCl = Sc1nc(Cl)ccc1Cl + hydrogen chloride, Cl | chlorination of the aromatic ring | -27.8 | -27.1 | 19.8 |
| Sc1cccc(Cl)n1 + nitric acid, O[N+](=O)[O-] = O=[N+]([O-])c1ccc(Cl)nc1S + water, O | nitration of the aromatic ring with nitric acid | -26.0 | -24.2 | 17.7 |
| Sc1cccc(S)n1 + chlorine, ClCl = Sc1ccc(Cl)c(S)n1 + hydrogen chloride, Cl | chlorination of the aromatic ring | -27.9 | -27.7 | 20.3 |
| Sc1cccc(S)n1 + nitric acid, O[N+](=O)[O-] = O=[N+]([O-])c1ccc(S)nc1S + water, O | nitration of the aromatic ring with nitric acid | -27.1 | -25.6 | 18.8 |
| c1cc(C2CC2)nc(C2CC2)c1 + chlorine, ClCl = Clc1cc(C2CC2)nc(C2CC2)c1 + hydrogen chloride, Cl | chlorination of the aromatic ring | -29.9 | -29.4 | 21.6 |
| c1cc(C2CC2)nc(C2CC2)c1 + nitric acid, O[N+](=O)[O-] = O=[N+]([O-])c1cc(C2CC2)nc(C2CC2)c1 + water, O | nitration of the aromatic ring with nitric acid | -27.7 | -26.8 | 19.7 |